## Reaction thermochemistry, computed (isolated molecules, 298.15 K, ±0.5 to 1 kcal/mol)

reaction: type, reaction enthalpy (kcal/mol)
- C=CS(=O)(=O)CCc1cccs1 + O ⇌ O=S(=O)(CCO)CCc1cccs1: addition of water to the C=C bond, -12.7
- C=C(CF)C1CO1 + ClCl ⇌ C=C(C(F)Cl)C1CO1 + Cl: chlorination of a saturated carbon, -30.1
- O=C(NC(C(F)(F)F)C(F)(F)F)c1ccccc1 + ClCl ⇌ O=C(NC(C(F)(F)F)C(F)(F)F)c1cccc(Cl)c1 + Cl: chlorination of the aromatic ring, -28.5
- CCCC(N)=O + C ⇌ CC(N)=O + CCC: exchange of groups with methane, 3.0
- CN(C)c1ccc2ccc(C=O)cc2n1 + OO ⇌ CN(C)c1ccc2ccc(C(=O)O)cc2n1 + O: oxidation of the C(=O)-H group with hydrogen peroxide, -86.6
- CC(C)(C)c1cnc(C(C)(C)C)nc1 + C ⇌ CC + CC(C)c1ncc(C(C)(C)C)cn1: exchange of groups with methane, 4.2
- C1CCC2(Oc3nnno3)SCCCC2C1 + ClCl ⇌ ClC12CCCCC1(Oc1nnno1)SCCC2 + Cl: chlorination of a saturated carbon, -28.8
- NCC1(CO)CCCC([N+](=O)[O-])C1 + ClCl ⇌ NCC1(CO)CCC(Cl)C([N+](=O)[O-])C1 + Cl: chlorination of a saturated carbon, -27.4